Enthalpies of isomers, computed (gas phase, 298.15 K, from a machine-learned potential, ±0.3 kcal/mol)

C13H12N2O

isomer	enthalpy above the lowest of these (kcal/mol)
N#Cc1ccc(/C(=C/C(N)=O)C2CC2)cc1	0.0
N#Cc1ccc(/C(=C\C(N)=O)C2CC2)cc1	1.0

C11H10N2O3

isomer	enthalpy above the lowest of these (kcal/mol)
NC(=O)[C@@H]1C(=O)NC(=O)[C@H]1c1ccccc1	0.0
NC(=O)[C@@H]1C(=O)NC(=O)[C@@H]1c1ccccc1	3.1

C9H16

isomer	enthalpy above the lowest of these (kcal/mol)
C=CC/C=C(\C)C(C)C	0.0
C=CC/C=C(/C)C(C)C	0.1